# Spider of single atoms of H, O and S, H14S12O12, computed

Start (Å):
H 0.77 1.07 0.03
H -0.36 1.21 0.06
H -1.21 0.45 0.09
H -1.09 -0.47 0.09
H -0.27 -1.30 0.06
H 0.77 -1.04 0.03
S 2.42 1.02 0.61
S 3.59 1.35 0.95
S 4.24 1.85 0.04
S 4.94 2.07 -1.01
O 1.04 2.38 0.59
O 1.37 3.45 1.08
O 1.64 4.30 0.07
O 1.96 5.01 -0.98
H -0.99 2.37 0.61
H -1.38 3.43 1.11
H -1.77 4.20 0.07
H -2.00 4.97 -0.79
S -2.42 0.93 0.66
S -3.51 1.37 1.00
S -4.24 1.71 0.07
S -5.07 2.13 -0.93
O -2.40 -1.01 0.60
O -3.39 -1.44 0.99
O -4.22 -1.87 0.18
O -4.98 -2.14 -0.89
H -1.01 -2.40 0.55
H -1.34 -3.44 1.11
H -1.81 -4.17 0.04
H -1.96 -4.95 -0.92
S 0.88 -2.33 0.51
S 1.48 -3.35 1.06
S 1.80 -4.22 0.10
S 2.18 -5.00 -1.08
O 2.37 -1.06 0.52
O 3.38 -1.40 1.15
O 4.18 -1.63 0.06
O 5.04 -1.96 -0.98

Relaxed: 7 H2 (hydrogen), 6 S2 and 6 O2
Energy released: 21238 kJ/mol, ±2%

Relaxed positions (Å):
H -0.30 2.04 -0.77
H -0.23 2.41 -0.13
H -1.50 -0.69 -0.14
H -2.13 -0.89 -0.45
H 1.06 -0.90 -1.23
H 1.53 -0.90 -0.66
S 2.91 1.53 0.86
S 4.29 1.96 2.08
S 5.38 4.12 -0.79
S 6.85 3.34 -1.69
O 1.72 4.72 1.22
O 2.65 5.07 1.91
O 3.03 7.67 0.07
O 3.40 6.95 -0.82
H -1.71 3.75 2.03
H -1.06 4.10 2.16
H -3.49 4.46 -0.71
H -4.05 4.00 -0.54
S -3.79 1.22 1.37
S -5.29 1.35 2.49
S -6.73 1.95 -0.50
S -8.20 2.48 -1.57
O -4.46 -1.09 1.20
O -5.45 -1.07 1.92
O -8.01 -2.28 0.22
O -7.49 -1.59 -0.62
H -1.21 -4.56 1.35
H -1.91 -4.34 1.29
H -0.30 -5.48 -1.44
H 0.33 -5.67 -1.78
S 2.02 -3.82 0.73
S 3.13 -4.45 2.11
S 3.40 -6.83 -0.88
S 4.73 -7.40 -2.10
O 3.46 -1.86 0.94
O 4.18 -2.26 1.84
O 5.70 -3.15 -0.80
O 6.17 -3.79 -1.70

Heated to 2200 K, 1.5 ps at each temperature: S4, 7 H2 (hydrogen), 4 S2 and 6 O2


# Tree of single atoms of C and F, C6F6

Start (Å):
F (-0.05, 0.01, -0.00); C (0.11, 1.09, -0.09); F (0.07, 2.28, 0.02); C (-0.04, 3.50, -0.00); F (0.02, 4.58, 0.03); C (-0.01, 5.71, 0.06); F (-2.57, 2.56, 0.03); C (-1.24, 2.06, -0.05); F (1.24, 2.04, -0.06); C (2.55, 2.45, 0.14); F (-1.63, 4.56, -0.08); C (1.64, 4.55, 0.00)

Relaxed: C4F3 and C2F3
Energy released: 1594 kcal/mol, ±2%

Relaxed positions (Å):
F 0.96 -0.23 0.15
C 0.05 0.69 0.32
F -2.07 1.53 0.71
C -0.96 4.07 -0.69
F 1.30 7.04 -0.10
C 1.97 5.93 -0.02
F -1.83 -0.64 0.69
C -1.23 0.53 0.56
F 2.40 3.68 -0.04
C 1.53 4.69 -0.16
F -2.17 3.79 -0.98
C 0.18 4.33 -0.45